**Electron affinities of radicals, calculated (gas phase, 298.15 K, ±0.03 eV)**

radical	anion	electron affinity (eV)
CC(C)C[N]S(=O)(=O)c1cccc(C=O)c1	CC(C)C[N-]S(=O)(=O)c1cccc(C=O)c1	3.396
CC(C)C[N]S(=O)(=O)c1cccc(Cl)c1	CC(C)C[N-]S(=O)(=O)c1cccc(Cl)c1	3.296
CC(C)C[N]S(=O)(=O)c1cccc(F)c1	CC(C)C[N-]S(=O)(=O)c1cccc(F)c1	3.270
CC(C)C[N]S(=O)(=O)c1cccc(S(C)(=O)=O)c1	CC(C)C[N-]S(=O)(=O)c1cccc(S(C)(=O)=O)c1	3.496
[CH2]S(=O)(=O)c1cccc(S(=O)(=O)NCC(C)C)c1	[CH2-]S(=O)(=O)c1cccc(S(=O)(=O)NCC(C)C)c1	2.746